## Calculated bond dissociation enthalpy by substituent (gas phase, 298.15 K, from a machine-learned potential, ±2 kJ/mol)

substituent,molecule,product,bond dissociation enthalpy (kJ/mol)
nitroamino,CSCOC(=O)CN[N+](=O)[O-],CSCO[C]=O + [CH2]N[N+](=O)[O-],361.8
chloro,CSCOC(=O)CCl,CSCO[C]=O + [CH2]Cl,366.0
carboxy,CSCOC(=O)CC(=O)O,CSCO[C]=O + [CH2]C(=O)O,366.2
methoxycarbonyl,COC(=O)CC(=O)OCSC,[CH2]C(=O)OC + CSCO[C]=O,368.1
bromo,CSCOC(=O)CBr,CSCO[C]=O + [CH2]Br,372.1
hydroxy,CSCOC(=O)CO,CSCO[C]=O + [CH2]O,378.9
carbamoyl,CSCOC(=O)CC(N)=O,CSCO[C]=O + [CH2]C(N)=O,379.6
hydroxymethyl,CSCOC(=O)CCO,CSCO[C]=O + [CH2]CO,398.7

substituent,molecule,product,bond dissociation enthalpy (kJ/mol)
vinyl,C=CC(C)N=[N+]=[N-],C=C[CH]C + [N]=[N+]=[N-],244.5
isopropenyl,C=C(C)C(C)N=[N+]=[N-],C=C(C)[CH]C + [N]=[N+]=[N-],252.6
4-pyridyl,CC(N=[N+]=[N-])c1ccncc1,C[CH]c1ccncc1 + [N]=[N+]=[N-],253.6
mercapto,CC(S)N=[N+]=[N-],C[CH]S + [N]=[N+]=[N-],281.1
cyclopropyl,CC(N=[N+]=[N-])C1CC1,C[CH]C1CC1 + [N]=[N+]=[N-],300.7
H,CCN=[N+]=[N-],[CH2]C + [N]=[N+]=[N-],302.0
ethyl,CCC(C)N=[N+]=[N-],C[CH]CC + [N]=[N+]=[N-],307.4
methoxymethyl,COCC(C)N=[N+]=[N-],C[CH]COC + [N]=[N+]=[N-],309.7

substituent,molecule,product,bond dissociation enthalpy (kJ/mol)
vinyl,C=CCNC(=O)NCC(=O)OC,[CH2]C=C + COC(=O)CNC([NH])=O,318.1
methylthio,COC(=O)CNC(=O)NCSC,COC(=O)CNC([NH])=O + [CH2]SC,356.4
methoxycarbonyl,COC(=O)CNC(=O)NCC(=O)OC,[CH2]C(=O)OC + COC(=O)CNC([NH])=O,366.7
acetamido,COC(=O)CNC(=O)NCNC(C)=O,COC(=O)CNC([NH])=O + [CH2]NC(C)=O,377.3
bromo,COC(=O)CNC(=O)NCBr,COC(=O)CNC([NH])=O + [CH2]Br,386.5
hydroxy,COC(=O)CNC(=O)NCO,COC(=O)CNC([NH])=O + [CH2]O,395.7
methylsulfonyl,COC(=O)CNC(=O)NCS(C)(=O)=O,COC(=O)CNC([NH])=O + [CH2]S(C)(=O)=O,398.3
fluoro,COC(=O)CNC(=O)NCF,COC(=O)CNC([NH])=O + [CH2]F,407.3